**Calculated geometry and vibrations of C=C[C@H](S/C=C/S)C1CCC1, C9H14S2 (isolated molecules, Å, at the energy minimum)**

25
C=C[C@H](S/C=C/S)C1CCC1
S 1.66 -0.49 -0.27
C 3.59 1.05 0.81
H -0.37 -3.01 0.72
C -1.00 -2.13 0.78
H -0.79 -1.61 1.72
C 2.50 1.01 0.04
H -0.74 -1.64 -1.33
H 2.15 1.89 -0.48
H -0.26 0.59 0.68
C -0.07 0.10 -0.28
H -2.73 -3.10 -0.14
C -0.96 -1.12 -0.39
H -3.16 -2.35 1.41
H -0.69 2.77 -0.22
C -2.48 -0.93 -0.22
H -3.08 -0.82 -1.12
H 3.94 0.17 1.34
H -0.76 3.02 -2.05
H 4.95 2.39 2.15
C -0.60 2.35 -1.21
H -2.68 -0.09 0.45
S 4.60 2.49 0.86
H -0.21 0.66 -2.39
C -0.30 1.07 -1.39
C -2.51 -2.27 0.54

Vibrational wavenumbers, cm⁻¹: 31, 61, 68, 86, 89, 129, 147, 190, 213, 246, 265, 279, 358, 389, 415, 440, 611, 668, 764, 773, 789, 820, 828, 836, 911, 936, 937, 949, 958, 963, 973, 995, 1016, 1057, 1097, 1151, 1169, 1207, 1210, 1218, 1252, 1258, 1263, 1273, 1290, 1298, 1299, 1319, 1389, 1460, 1482, 1490, 1516, 1607, 1683, 2701, 3040, 3051, 3056, 3062, 3071, 3119, 3126, 3137, 3143, 3152, 3155, 3181, 3239
Zero-point energy: 540 kJ/mol
Entropy at 298.15 K (vibrations below 60 cm^-1 counted as 60): 487.1 J/(mol K)
Rotational constants (GHz): 1.686, 0.347, 0.306